## Proton affinities of CC(C)C(O)Cl, computed (gas phase, 298.15 K, ±0.4 kcal/mol)

{"ion_formed": "CC(C)C([OH2+])Cl", "atom": "O", "proton_affinity_kcal_per_mol": 179.4}